Calculated effects of one substituent (gas phase, 298.15 K, from a machine-learned potential, ±0.02 eV)

Bond dissociation enthalpy:

| substituent | molecule | product | bond dissociation enthalpy (eV) |
| --- | --- | --- | --- |
| ethynyl | C#CCN=C | C#C[CH]N=C + [H] | 3.450 |
| phenoxy | C=NCOc1ccccc1 | C=N[CH]Oc1ccccc1 + [H] | 3.575 |
| carboxy | C=NCC(=O)O | C=N[CH]C(=O)O + [H] | 3.624 |
| fluoro | C=NCF | C=N[CH]F + [H] | 3.675 |
| dimethylphosphino | C=NCP(C)C | C=N[CH]P(C)C + [H] | 3.708 |
| bromo | C=NCBr | C=N[CH]Br + [H] | 3.715 |
| isopropyl | C=NCC(C)C | C=N[CH]C(C)C + [H] | 3.716 |
| nitro | C=NC[N+](=O)[O-] | C=N[CH][N+](=O)[O-] + [H] | 3.728 |
| 2-oxopropyl | C=NCCC(C)=O | C=N[CH]CC(C)=O + [H] | 3.751 |
| cyanomethyl | C=NCCC#N | C=N[CH]CC#N + [H] | 3.788 |
| H | C=NC | [CH2]N=C + [H] | 3.836 |
| methylsulfinyl | C=NCS(C)=O | C=N[CH]S(C)=O + [H] | 3.871 |

Deprotonation enthalpy:

| substituent | molecule | product | deprotonation enthalpy (eV) |
| --- | --- | --- | --- |
| bromo | O=C(NCBr)NCCc1ccccc1 | O=C([N-]CCc1ccccc1)NCBr | 14.997 |
| carbamoyl | NC(=O)CNC(=O)NCCc1ccccc1 | NC(=O)CNC(=O)[N-]CCc1ccccc1 | 15.078 |
| chloro | O=C(NCCl)NCCc1ccccc1 | O=C([N-]CCc1ccccc1)NCCl | 15.089 |
| trifluoromethyl | O=C(NCCc1ccccc1)NCC(F)(F)F | O=C([N-]CCc1ccccc1)NCC(F)(F)F | 15.196 |
| fluoro | O=C(NCF)NCCc1ccccc1 | O=C([N-]CCc1ccccc1)NCF | 15.232 |
| acetyl | CC(=O)CNC(=O)NCCc1ccccc1 | CC(=O)CNC(=O)[N-]CCc1ccccc1 | 15.268 |
| acetoxy | CC(=O)OCNC(=O)NCCc1ccccc1 | CC(=O)OCNC(=O)[N-]CCc1ccccc1 | 15.273 |
| methoxy | COCNC(=O)NCCc1ccccc1 | COCNC(=O)[N-]CCc1ccccc1 | 15.336 |
| methoxycarbonyl | COC(=O)CNC(=O)NCCc1ccccc1 | COC(=O)CNC(=O)[N-]CCc1ccccc1 | 15.382 |
| vinyl | C=CCNC(=O)NCCc1ccccc1 | C=CCNC(=O)[N-]CCc1ccccc1 | 15.433 |
| cyclopropyl | O=C(NCCc1ccccc1)NCC1CC1 | O=C([N-]CCc1ccccc1)NCC1CC1 | 15.456 |
| ethyl | CCCNC(=O)NCCc1ccccc1 | CCCNC(=O)[N-]CCc1ccccc1 | 15.515 |

| substituent | molecule | product | deprotonation enthalpy (eV) |
| --- | --- | --- | --- |
| carbamoyl | NC(=O)CC#CC[N+](=O)[O-] | NC(=O)CC#C[CH-][N+](=O)[O-] | 14.295 |
| chloro | O=[N+]([O-])CC#CCCl | O=[N+]([O-])[CH-]C#CCCl | 14.448 |
| cyano | N#CCC#CC[N+](=O)[O-] | N#CCC#C[CH-][N+](=O)[O-] | 14.460 |
| hydroxymethyl | O=[N+]([O-])CC#CCCO | O=[N+]([O-])[CH-]C#CCCO | 14.543 |
| hydroxy | O=[N+]([O-])CC#CCO | O=[N+]([O-])[CH-]C#CCO | 14.558 |
| methylthio | CSCC#CC[N+](=O)[O-] | CSCC#C[CH-][N+](=O)[O-] | 14.630 |
| amino | NCC#CC[N+](=O)[O-] | NCC#C[CH-][N+](=O)[O-] | 14.710 |
| ethynyl | C#CCC#CC[N+](=O)[O-] | C#CCC#C[CH-][N+](=O)[O-] | 14.721 |
| dimethylamino | CN(C)CC#CC[N+](=O)[O-] | CN(C)CC#C[CH-][N+](=O)[O-] | 14.724 |
| cyclopropyl | O=[N+]([O-])CC#CCC1CC1 | O=[N+]([O-])[CH-]C#CCC1CC1 | 14.756 |
| methyl | CCC#CC[N+](=O)[O-] | CCC#C[CH-][N+](=O)[O-] | 14.865 |
| H | CC#CC[N+](=O)[O-] | CC#C[CH-][N+](=O)[O-] | 14.892 |